**Calculated tautomeric equilibria (isolated molecules, 298.15 K, machine-learned potential, ±0.5 kcal/mol)**

tautomer A: tautomer B; ΔH (A to B) (kcal/mol); ΔG (A to B) (kcal/mol); B at equilibrium (%)
- CC(=O)OC(N)C(=O)NCBr: CC(=O)OC(=N)C(O)NCBr; 19.6; 19.2; <1
- CC(=O)OC(N)C(=O)NCBr: CC(=O)OC(N)C(O)=NCBr; 16.1; 15.6; <1
- CC(=O)OC(N)C(=O)NCBr: C=C(O)OC(N)C(O)=NCBr; 39.6; 40.3; <1
- CC(=O)OC(N)C(=O)NCBr: C=C(O)OC(N)=C(O)NCBr; 49.6; 49.3; <1
- CC(=O)OC(N)C(=O)NCC(=O)O: C=C(O)OC(N)C(O)=NCC(=O)O; 39.7; 40.8; <1
- CC(=O)OC(N)C(=O)NCC(=O)O: CC(=O)OC(=N)C(O)NCC(=O)O; 22.8; 22.6; <1
- CC(=O)OC(N)C(=O)NCC(=O)O: CC(=O)OC(N)C(=O)NC=C(O)O; 19.1; 19.6; <1
- CC(=O)OC(N)C(=O)NCC(=O)O: C=C(O)OC(N)C(O)=NC=C(O)O; 57.5; 58.5; <1